**Computed reaction thermochemistry (isolated molecules, 298.15 K, ±0.9 kcal/mol)**

reaction: type | ΔH (kcal/mol) | ΔG (kcal/mol) | log10 K
- CC(=O)c1cccc(C(=O)OCC2CC2)c1 + O (water) → CC(O)(O)c1cccc(C(=O)OCC2CC2)c1: hydration of the carbonyl group | -2.9 | 8.6 | -6.3
- CC(=O)c1cccc(C(=O)OCC=O)c1 + C (methane) → CC=O (acetaldehyde) + Cc1cccc(C(=O)OCC=O)c1: exchange of groups with methane | 9.9 | 6.6 | -4.8
- CC(=O)c1cccc(C(=O)OCCl)c1 + O (water) → CC(=O)c1cccc(C(=O)OCO)c1 + Cl (hydrogen chloride): exchange of chlorine for hydroxyl | -2.8 | -2.0 | 1.4
- CC(=O)c1cccc(C(=O)OCF)c1 + ClCl (chlorine) → O=C(CCl)c1cccc(C(=O)OCF)c1 + Cl (hydrogen chloride): chlorination of a saturated carbon | -23.8 | -23.0 | 16.8
- CC(=O)c1cccc(C(=O)OCN(C)C)c1 + CN (methylamine) → CN=C(C)c1cccc(C(=O)OCN(C)C)c1 + O (water): imine formation with methylamine | 0.2 | 1.5 | -1.1
- CC(=O)c1cccc(C(=O)OCS)c1 + C#N (hydrogen cyanide) → CC(O)(C#N)c1cccc(C(=O)OCS)c1: addition of hydrogen cyanide to the carbonyl group | -6.5 | 5.1 | -3.7
- CC(C)(C)COC(=O)c1cccc(C#N)c1 + C (methane) → CC(C)(C)C (neopentane) + COC(=O)c1cccc(C#N)c1: exchange of groups with methane | 5.7 | 4.5 | -3.3
- CC(C)(C)COC(=O)c1cccc(C(=O)O)c1 + O[N+](=O)[O-] (nitric acid) → CC(C)(C)COC(=O)c1cc(C(=O)O)cc([N+](=O)[O-])c1 + O (water): nitration of the aromatic ring with nitric acid | -28.1 | -26.5 | 19.4